Heats of reaction, calculated (isolated molecules, 298.15 K, from a machine-learned potential, ±0.7 kcal/mol)

reaction	type	reaction enthalpy (kcal/mol)	Gibbs energy of reaction (kcal/mol)
COCCOCOCc1ccc(F)cc1 + C (methane) = COCCOCOC + Cc1ccc(F)cc1	exchange of groups with methane	4.3	0.2
COCCOCOCc1ccc(F)cc1 + ClCl (chlorine) = COCC(Cl)OCOCc1ccc(F)cc1 + Cl (hydrogen chloride)	chlorination of a saturated carbon	-31.0	-30.6
COCCOCOCc1ccncc1 + C (methane) = CCOCOCc1ccncc1 + COC (dimethyl ether)	exchange of groups with methane	4.7	2.3
COCCOCOCc1ccncc1 + O[N+](=O)[O-] (nitric acid) = COCCOCOCc1ccncc1[N+](=O)[O-] + O (water)	nitration of the aromatic ring with nitric acid	-26.6	-25.0
COCOCBr + ClCl (chlorine) = COCOC(Cl)Br + Cl (hydrogen chloride)	chlorination of a saturated carbon	-26.1	-25.5
COCOCBr + N (ammonia) = COCOCN + Br (hydrogen bromide)	exchange of bromine for amino	0.8	1.6
COCOCC(=O)OC + O (water) = CO (methanol) + COCOCC(=O)O	hydrolysis of the C(=O)-O bond	4.9	3.8
COCOCC(=O)OC + ClCl (chlorine) = COCOC(Cl)C(=O)OC + Cl (hydrogen chloride)	chlorination of a saturated carbon	-27.6	-26.3